Enthalpies of isomers, calculated (gas phase, 298.15 K):

C5H7FOS (±0.18 kcal/mol)

isomer	ΔH relative to the lowest isomer listed (kcal/mol)
C=C[C@@H](F)S/C=C/O	3.8
C=C[C@@H](F)S/C=C\O	0.0

C7H14N2S (±0.5 kcal/mol)

isomer	ΔH relative to the lowest isomer listed (kcal/mol)
C=CN1CCN(SC)CC1	27.3
C1CSC[C@@H]2NCN[C@@H]2C1	5.4
C1C[C@@H]2CCS[C@@H]2NCN1	3.7
C1CC[C@@H]2SCN[C@@H]2NC1	1.9
C1CN[C@@H]2CSCN[C@@H]2C1	0.0

C10H18BNO4 (±0.7 kcal/mol)

isomer	ΔH relative to the lowest isomer listed (kcal/mol)
C[C@@H](C#N)[C@@H]1O[C@@H](CO)CCC[C@H]1B(O)O	40.2
OB(O)[C@@]12N[C@@H]3OCCC[C@H]3[C@@H]1CCCO2	40.2
NC1(C(=O)O[C@@H]2CC[C@H](B(O)O)C2)CCC1	38.3
O=C(O)N1CCC[C@@H]2CCCC[C@@]21B(O)O	0.0

C12H17N3O3S (±0.3 kcal/mol)

isomer	ΔH relative to the lowest isomer listed (kcal/mol)
C[C@@H]1[C@@H]2[C@H](Cc3ncsn3)C[C@@H](O)[C@H](O)[C@@]21/C=N\O	4.6
C[C@@H]1[C@@H]2[C@@H](Cc3ncsn3)C[C@@H](O)[C@H](O)[C@@]21/C=N\O	2.1
C[C@@H]1[C@@H]2[C@@H](Cc3ncsn3)C[C@H](O)[C@@H](O)[C@@]21/C=N/O	0.0

C6H12ClN3O (±0.2 kcal/mol)

isomer	ΔH relative to the lowest isomer listed (kcal/mol)
CC(=O)[C@]1(NN)[C@H](Cl)C[C@@H]1N	2.6
CC(=O)[C@@]1(NN)[C@H](N)C[C@H]1Cl	2.3
CC(=O)[C@@]1(NN)[C@H](Cl)C[C@@H]1N	2.1
CC(=O)[C@@]1(NN)[C@@H](N)C[C@@H]1Cl	0.0

C11H13NO5S (±0.8 kcal/mol)

isomer	ΔH relative to the lowest isomer listed (kcal/mol)
COC(=O)CNS(=O)(=O)c1cccc(C(C)=O)c1	12.7
COC(=O)c1cccc(S(=O)(=O)NCC(C)=O)c1	11.9
CC(=O)CNS(=O)(=O)c1cccc(OC(C)=O)c1	10.5
CC(=O)OCNS(=O)(=O)c1cccc(C(C)=O)c1	5.1
COC(=O)CC(=O)Nc1cccc(S(C)(=O)=O)c1	2.2
CC(=O)OCC(=O)Nc1cccc(S(C)(=O)=O)c1	1.8
COC(=O)c1cc(NC(C)=O)cc(S(C)(=O)=O)c1	0.8
CC(=O)Oc1cccc(NC(=O)CS(C)(=O)=O)c1	0.0

C5H9NO3S (±0.5 kcal/mol)

isomer	ΔH relative to the lowest isomer listed (kcal/mol)
C=C[C@@H](OC=N)S(C)(=O)=O	44.3
C=CN[C@@H](C(=O)O)[S@](C)=O	27.2
C[S@@](=O)CC(=O)NCC=O	21.3
CC(=O)NCSC(=O)CO	0.0

C7H10BrClO (±0.2 kcal/mol)

isomer	ΔH relative to the lowest isomer listed (kcal/mol)
O=C[C@@H]1CC[C@H](Br)[C@H](Cl)C1	2.1
O=C[C@@H]1CC[C@@H](Br)[C@@H](Cl)C1	1.4
O=C[C@@H]1CC[C@@H](Br)[C@H](Cl)C1	0.5
O=C[C@@H]1CC[C@H](Br)[C@@H](Cl)C1	0.0